**Conformers of C#Cc1cc(Br)cc(C=C)c1, computed (isolated molecules, atoms numbered as in the SMILES, hydrogens last, machine-learned potential, ±0.1 kcal/mol)**

conformer: shape; relative energy (kcal/mol)
1: C7-C8-C9-C10 8°; 0.00
2: C7-C8-C9-C10 172°; 0.05